# Isomers, calculated (isolated molecules, 298.15 K)

## C7H10O2 (±0.008 eV)

isomer	enthalpy above the lowest of these (eV)
OC/C=C/C=C\[C@@H]1CO1	0.071
OC/C=C\C=C\[C@@H]1CO1	0.076
OC/C=C\C=C/[C@@H]1CO1	0.151
OC/C=C/C=C/[C@@H]1CO1	0.000

## C5H7N3O3 (±0.02 eV)

isomer	enthalpy above the lowest of these (eV)
N#CCCNC(=O)C[N+](=O)[O-]	4.111
[N-]=[N+]=NC(=O)C[C@@H](O)CC=O	3.264
NCN1C(=O)CC(=O)NC1=O	0.000
O=C(O)c1ncnn1CCO	1.467
CO/C(CC#N)=N/C[N+](=O)[O-]	5.205

## C12H13FO2S (±0.03 eV)

isomer	enthalpy above the lowest of these (eV)
C=C[C@@H](O/C=C/[S@](C)=O)c1ccc(F)cc1	2.016
C=C(CO/C=C/[S@@](C)=O)c1ccc(F)cc1	1.972
C[S@@](=O)[C@H]1CC[C@@H](c2ccc(F)cc2)C1=O	0.276
C=C[C@@H](OC(=O)Cc1ccc(F)cc1)SC	0.111
Fc1ccc(CO[C@@H]2C[C@H]3O[C@H]3CS2)cc1	1.218
CC(=O)CCC(=S)OCc1ccc(F)cc1	0.000